**Tautomeric equilibria (calculated, gas phase, 298.15 K, machine-learned potential, ±0.4 kcal/mol)**

{"tautomer_a": "C=C(O)C=CNCCN", "tautomer_b": "CC(=O)CC=NCCN", "delta_h_a_to_b_kcal_per_mol": -9.4, "delta_g_a_to_b_kcal_per_mol": -10.3}
{"tautomer_a": "CC(O)=CC=NCCN", "tautomer_b": "CC(=O)CC=NCCN", "delta_h_a_to_b_kcal_per_mol": 3.4, "delta_g_a_to_b_kcal_per_mol": 2.2}
{"tautomer_a": "C=C(O)CC=NCCN", "tautomer_b": "CC(=O)CC=NCCN", "delta_h_a_to_b_kcal_per_mol": -10.0, "delta_g_a_to_b_kcal_per_mol": -10.9}
{"tautomer_a": "CC(=O)C=CNCCN", "tautomer_b": "CC(=O)CC=NCCN", "delta_h_a_to_b_kcal_per_mol": 6.7, "delta_g_a_to_b_kcal_per_mol": 6.7}
{"tautomer_a": "CCNC=CC(N)=O", "tautomer_b": "CCN=CCC(N)=O", "delta_h_a_to_b_kcal_per_mol": 3.7, "delta_g_a_to_b_kcal_per_mol": 3.5}
{"tautomer_a": "CCN=CC=C(N)O", "tautomer_b": "CCN=CCC(N)=O", "delta_h_a_to_b_kcal_per_mol": -6.8, "delta_g_a_to_b_kcal_per_mol": -7.6}
{"tautomer_a": "CCNC=CC(=N)O", "tautomer_b": "CCN=CCC(N)=O", "delta_h_a_to_b_kcal_per_mol": -11.2, "delta_g_a_to_b_kcal_per_mol": -11.3}
{"tautomer_a": "CCN=CCC(=N)O", "tautomer_b": "CCN=CCC(N)=O", "delta_h_a_to_b_kcal_per_mol": -11.8, "delta_g_a_to_b_kcal_per_mol": -12.2}
{"tautomer_a": "C=CCC#CC=CO", "tautomer_b": "C=CCC#CCC=O", "delta_h_a_to_b_kcal_per_mol": -1.1, "delta_g_a_to_b_kcal_per_mol": -1.4}
{"tautomer_a": "C#CCSC=CO", "tautomer_b": "C#CCSCC=O", "delta_h_a_to_b_kcal_per_mol": -5.0, "delta_g_a_to_b_kcal_per_mol": -5.1}
{"tautomer_a": "SC=Cc1ccco1", "tautomer_b": "S=CCc1ccco1", "delta_h_a_to_b_kcal_per_mol": 5.2, "delta_g_a_to_b_kcal_per_mol": 5.0}
{"tautomer_a": "Cn1ccc(C(=N)O)n1", "tautomer_b": "Cn1ccc(C(N)=O)n1", "delta_h_a_to_b_kcal_per_mol": -12.6, "delta_g_a_to_b_kcal_per_mol": -13.4}
{"tautomer_a": "N#CC1C=CCC(=O)C1", "tautomer_b": "N#CC1CC=CC(=O)C1", "delta_h_a_to_b_kcal_per_mol": -4.1, "delta_g_a_to_b_kcal_per_mol": -3.8}
{"tautomer_a": "N#CC1C=C(O)C=CC1", "tautomer_b": "N#CC1CC=CC(=O)C1", "delta_h_a_to_b_kcal_per_mol": -11.5, "delta_g_a_to_b_kcal_per_mol": -11.6}
{"tautomer_a": "N#CC1C=CCC(O)=C1", "tautomer_b": "N#CC1CC=CC(=O)C1", "delta_h_a_to_b_kcal_per_mol": -11.4, "delta_g_a_to_b_kcal_per_mol": -11.2}
{"tautomer_a": "N#CC1C=CC=C(O)C1", "tautomer_b": "N#CC1CC=CC(=O)C1", "delta_h_a_to_b_kcal_per_mol": -10.2, "delta_g_a_to_b_kcal_per_mol": -10.2}
{"tautomer_a": "CN(C)C1CNN=N1", "tautomer_b": "CN(C)C1CN=NN1", "delta_h_a_to_b_kcal_per_mol": -2.2, "delta_g_a_to_b_kcal_per_mol": -1.9}
{"tautomer_a": "OCC1=C(O)OC(S)C1", "tautomer_b": "O=C1OC(S)CC1CO", "delta_h_a_to_b_kcal_per_mol": -24.0, "delta_g_a_to_b_kcal_per_mol": -23.5}
{"tautomer_a": "[O-][N+](O)=CC(O)CCl", "tautomer_b": "O=[N+]([O-])CC(O)CCl", "delta_h_a_to_b_kcal_per_mol": -11.7, "delta_g_a_to_b_kcal_per_mol": -11.7}
{"tautomer_a": "CSCCC=[N+]([O-])O", "tautomer_b": "CSCCC[N+](=O)[O-]", "delta_h_a_to_b_kcal_per_mol": -11.1, "delta_g_a_to_b_kcal_per_mol": -11.4}
{"tautomer_a": "C=C(C)CC(N)=C1CC1", "tautomer_b": "C=C(C)C=C(N)C1CC1", "delta_h_a_to_b_kcal_per_mol": -11.9, "delta_g_a_to_b_kcal_per_mol": -11.2}
{"tautomer_a": "C=C(C)CC(=N)C1CC1", "tautomer_b": "C=C(C)C=C(N)C1CC1", "delta_h_a_to_b_kcal_per_mol": 0.3, "delta_g_a_to_b_kcal_per_mol": 0.6}